## Heats of reaction, calculated (isolated molecules, 298.15 K, ±0.8 kcal/mol)

| reaction | reaction enthalpy (kcal/mol) |
| --- | --- |
| COCC(O)c1ccc([N+](=O)[O-])cc1 → COCC(=O)c1ccc([N+](=O)[O-])cc1 + [H][H] (hydrogen) | 18.3 |
| COCC(O)c1ccc([N+](=O)[O-])cc1 + ClCl (chlorine) → COCC(O)c1ccc([N+](=O)[O-])cc1Cl + Cl (hydrogen chloride) | -28.2 |
| COCC(O)c1ccc([N+](=O)[O-])cc1 + ClCl (chlorine) → COCC(O)(Cl)c1ccc([N+](=O)[O-])cc1 + Cl (hydrogen chloride) | -31.8 |
| COCC(O)c1ccc([N+](=O)[O-])cc1 + C (methane) → CC(O)c1ccc([N+](=O)[O-])cc1 + COC (dimethyl ether) | 6.8 |